Computed conformers (gas phase, atoms numbered as in the SMILES, hydrogens last, from a machine-learned potential, ±0.4 kJ/mol)

CN(C)c1nc2c(C(=O)O)nccc2[nH]1:

{"conformer": "1", "shape": "C1-N2-C4-N5 -15°; C6-C7-C8-O9 1°; C7-C8-O10-H22 0°; hydrogen bond O10-H···N11 1.93 Å", "relative_energy_kj_per_mol": 0.00}
{"conformer": "2", "shape": "C1-N2-C4-N5 162°; C6-C7-C8-O9 179°; C7-C8-O10-H22 0°; hydrogen bond O10-H···N5 1.83 Å", "relative_energy_kj_per_mol": 4.87}
{"conformer": "3", "shape": "C1-N2-C4-N5 161°; C6-C7-C8-O9 2°; C7-C8-O10-H22 -180°", "relative_energy_kj_per_mol": 19.25}
{"conformer": "4", "shape": "C1-N2-C4-N5 161°; C6-C7-C8-O9 173°; C7-C8-O10-H22 -180°", "relative_energy_kj_per_mol": 22.01}

CN(C)c1nc2c(s1)[C@H](NN)[C@@](C#N)(C(F)(F)F)[C@H]2CN:

{"conformer": "1", "shape": "C1-N2-C4-N5 -163°; C7-C9-N10-N11 -60°; C9-N10-N11-H30 139°; C9-C12-C15-F16 -177°; C12-C19-C20-N21 -175°", "relative_energy_kj_per_mol": 0.00}
{"conformer": "2", "shape": "C1-N2-C4-N5 16°; C7-C9-N10-N11 -48°; C9-N10-N11-H30 89°; C9-C12-C15-F16 -177°; C12-C19-C20-N21 -72°", "relative_energy_kj_per_mol": 9.78}
{"conformer": "3", "shape": "C1-N2-C4-N5 -16°; C7-C9-N10-N11 64°; C9-N10-N11-H30 -97°; C9-C12-C15-F16 175°; C12-C19-C20-N21 -180°", "relative_energy_kj_per_mol": 9.86}
{"conformer": "4", "shape": "C1-N2-C4-N5 16°; C7-C9-N10-N11 -48°; C9-N10-N11-H30 89°; C9-C12-C15-F16 177°; C12-C19-C20-N21 79°", "relative_energy_kj_per_mol": 13.75}
{"conformer": "5", "shape": "C1-N2-C4-N5 16°; C7-C9-N10-N11 160°; C9-N10-N11-H30 138°; C9-C12-C15-F16 -177°; C12-C19-C20-N21 -71°", "relative_energy_kj_per_mol": 15.73}

CN(C)c1nc2c(s1)[C@H](NN)[C@@](C#N)(C(F)(F)F)[C@@H]2CN:

{"conformer": "1", "shape": "C1-N2-C4-N5 16°; C7-C9-N10-N11 174°; C9-N10-N11-H30 93°; C9-C12-C15-F16 -63°; C12-C19-C20-N21 171°", "relative_energy_kj_per_mol": 0.00}
{"conformer": "2", "shape": "C1-N2-C4-N5 -16°; C7-C9-N10-N11 172°; C9-N10-N11-H30 -147°; C9-C12-C15-F16 59°; C12-C19-C20-N21 75°", "relative_energy_kj_per_mol": 3.59}
{"conformer": "3", "shape": "C1-N2-C4-N5 -14°; C7-C9-N10-N11 176°; C9-N10-N11-H30 -77°; C9-C12-C15-F16 58°; C12-C19-C20-N21 171°", "relative_energy_kj_per_mol": 4.96}
{"conformer": "4", "shape": "C1-N2-C4-N5 -15°; C7-C9-N10-N11 -40°; C9-N10-N11-H30 18°; C9-C12-C15-F16 179°; C12-C19-C20-N21 -63°", "relative_energy_kj_per_mol": 5.51}
{"conformer": "5", "shape": "C1-N2-C4-N5 14°; C7-C9-N10-N11 70°; C9-N10-N11-H30 -37°; C9-C12-C15-F16 178°; C12-C19-C20-N21 174°", "relative_energy_kj_per_mol": 15.52}

CN(C)c1nc2ncc(F)nc2n1/C=N\O:

{"conformer": "1", "shape": "C1-N2-C4-N5 1°; C12-N13-C14-N15 -132°; C14-N15-O16-H25 176°", "relative_energy_kj_per_mol": 0.00}
{"conformer": "2", "shape": "C1-N2-C4-N5 -119°; C12-N13-C14-N15 -144°; C14-N15-O16-H25 -19°", "relative_energy_kj_per_mol": 3.40}
{"conformer": "3", "shape": "C1-N2-C4-N5 7°; C12-N13-C14-N15 47°; C14-N15-O16-H25 -35°; hydrogen bond O16-H···N11 1.84 Å", "relative_energy_kj_per_mol": 3.58}

CN(C)c1ncc(C(=O)O)cc1CSc1ccc2sncc2n1:

{"conformer": "1", "shape": "C1-N2-C4-N5 -124°; C6-C7-C8-O9 -179°; C7-C8-O10-H31 180°; C11-C12-C13-S14 -35°; C12-C13-S14-C15 -66°", "relative_energy_kj_per_mol": 0.00}
{"conformer": "2", "shape": "C1-N2-C4-N5 -146°; C6-C7-C8-O9 -180°; C7-C8-O10-H31 180°; C11-C12-C13-S14 -110°; C12-C13-S14-C15 -177°", "relative_energy_kj_per_mol": 5.84}
{"conformer": "3", "shape": "C1-N2-C4-N5 -119°; C6-C7-C8-O9 -179°; C7-C8-O10-H31 -180°; C11-C12-C13-S14 -85°; C12-C13-S14-C15 -175°", "relative_energy_kj_per_mol": 9.24}

CN(C)c1ncc(C(=O)c2ccc3c(c2)CCCC3)[nH]1:

{"conformer": "1", "shape": "C1-N2-C4-N5 22°; C6-C7-C8-O9 -166°; C7-C8-C10-C11 -149°", "relative_energy_kj_per_mol": 0.00}
{"conformer": "2", "shape": "C1-N2-C4-N5 20°; C6-C7-C8-O9 -167°; C7-C8-C10-C11 30°", "relative_energy_kj_per_mol": 0.05}
{"conformer": "3", "shape": "C1-N2-C4-N5 -21°; C6-C7-C8-O9 167°; C7-C8-C10-C11 -31°", "relative_energy_kj_per_mol": 0.13}
{"conformer": "4", "shape": "C1-N2-C4-N5 -163°; C6-C7-C8-O9 -168°; C7-C8-C10-C11 -149°", "relative_energy_kj_per_mol": 0.23}
{"conformer": "5", "shape": "C1-N2-C4-N5 21°; C6-C7-C8-O9 168°; C7-C8-C10-C11 -32°", "relative_energy_kj_per_mol": 0.31}